One bond to hydrogen stretched or pressed: calculated positions (Å) and forces (eV/Å, ±0.009); atoms in the order of the SMILES, hydrogens last

molecule,bond,relaxed length (Å),length (Å),"force on H, away from its neighbour (eV/Å)",energy above the relaxed shape (eV)
C[S@](=O)CCC#N,C5–H13,1.093,1.005,3.666,0.147

C[S@](=O)CCC#N:

14
positions, forces
C 1.707 -0.001 0.680 0.024 -0.014 0.000
S 0.599 -1.408 0.567 -0.007 0.005 -0.029
O 0.781 -1.983 -0.790 -0.011 0.010 0.024
C -0.988 -0.520 0.506 -0.023 -0.008 0.115
C -1.202 0.208 -0.818 -1.532 1.803 2.487
C -0.678 1.572 -0.809 0.011 0.140 0.047
N -0.261 2.650 -0.768 -0.028 -0.074 -0.011
H 2.710 -0.419 0.741 -0.023 0.008 0.002
H 1.485 0.569 1.581 -0.002 0.001 -0.002
H 1.617 0.619 -0.207 0.005 0.007 0.001
H -1.061 0.133 1.375 -0.002 -0.012 0.009
H -1.726 -1.315 0.604 0.006 0.009 0.002
H -0.756 -0.318 -1.549 1.604 -1.903 -2.692
H -2.266 0.260 -1.045 -0.023 0.030 0.046